Geometry of CSc1oc(/C(=N/O)O[C@H](NO)C(C)=O)nc1C(N)=O, C9H12N4O6S, calculated (isolated molecules, Å, at the energy minimum)

32
C9H12N4O6S
C 2.5232 0.5660 0.9202
H 0.8944 -0.6869 4.5884
H -3.6365 -0.7026 1.1743
H 3.4358 0.6486 -1.4440
H 0.6825 1.0796 4.6796
H 1.7803 0.2553 5.8048
O -3.1915 1.1483 -2.7301
H 5.1308 0.8152 -1.0919
C -2.9613 -0.0042 -2.4599
S 2.8259 0.4868 3.7280
H -0.6639 0.5235 -3.4310
N -1.8291 -0.2958 1.1041
O -1.1386 0.6056 -0.9511
C 0.4182 0.3581 0.7847
C 3.9360 0.7118 0.5473
C 2.0416 0.4629 2.1943
C -3.9145 -1.1354 -2.6960
H -1.5803 -1.3639 -1.4298
O 0.6125 -0.7422 -2.5995
H -4.1448 -1.6168 -1.7461
O -3.0723 -0.3691 0.4724
C -0.9522 0.1968 0.3124
H -4.8221 -0.7651 -3.1613
H 0.8370 -0.1379 -1.8697
N 4.1786 0.7695 -0.7815
H -3.4382 -1.8789 -3.3359
C -1.5829 -0.3873 -1.9102
N 1.4609 0.4971 0.0322
O 0.6870 0.3299 2.1127
N -0.6986 -0.4057 -3.0198
C 1.3849 0.2598 4.7924
O 4.7972 0.7771 1.4099

Rotational constants (GHz): 0.565, 0.173, 0.137